## Computed bonds broken and formed (isolated molecules, 298.15 K, bond dissociation enthalpies in kJ/mol, ±2 kJ/mol)

CCc1cc(Cl)ccn1 + C -> CCc1cc(C)ccn1 + Cl
Broken: C-Cl in CCc1cc(Cl)ccn1 402.2, C-H in C 438.0
Formed: C-C in CCc1cc(C)ccn1 431.5, Cl-H in Cl 431.1
ΔH = 840.2 - 862.6 = -22.4 kJ/mol

CCc1cc(F)ccn1 + CCl -> C + CCc1nccc(F)c1Cl
Broken: H-C in CCc1cc(F)ccn1 482.1, C-Cl in CCl 349.7
Formed: H-C in C 438.0, C-Cl in CCc1nccc(F)c1Cl 402.2
ΔH = 831.8 - 840.2 = -8.4 kJ/mol

CCc1cc(N)ccn1 + CCl -> C + Nc1ccnc(CCCl)c1
Broken: H-C in CCc1cc(N)ccn1 426.0, C-Cl in CCl 349.7
Formed: H-C in C 438.0, C-Cl in Nc1ccnc(CCCl)c1 360.7
ΔH = 775.7 - 798.7 = -23.0 kJ/mol

CCc1cc(OC(C)=O)ccn1 + C -> CCC + CC(=O)Oc1ccncc1
Broken: C-C in CCc1cc(OC(C)=O)ccn1 416.2, C-H in C 438.0
Formed: C-C in CCC 372.4, C-H in CC(=O)Oc1ccncc1 450.3
ΔH = 854.2 - 822.7 = 31.5 kJ/mol

CCc1cc(SC)ccn1 + Br -> CSc1ccnc(Br)c1 + CC
Broken: C-C in CCc1cc(SC)ccn1 413.2, Br-H in Br 364.7
Formed: C-Br in CSc1ccnc(Br)c1 324.4, C-H in CC 422.8
ΔH = 777.9 - 747.2 = 30.7 kJ/mol